Calculated conformers of FC(F)(F)O[C@@]1(Br)CC[C@@H]2CCC[C@@]2(C[C@@H]2CCCCO2)C1 (isolated molecules, atoms numbered as in the SMILES, hydrogens last, from a machine-learned potential, ±0.004 eV):

| conformer | shape | energy above the lowest (eV) |
| --- | --- | --- |
| 1 | F1-C2-O5-C6 72°; C2-O5-C6-Br7 -148°; C13-C14-C15-C16 -33°; C14-C15-C16-C17 -168°; O5 on C6 equatorial; Br7 on C6 axial; C11 on C10 equatorial; C13 on C14 equatorial; C15 on C14 axial; C15 on C16 equatorial | 0.000 |
| 2 | F1-C2-O5-C6 45°; C2-O5-C6-Br7 -82°; C13-C14-C15-C16 50°; C14-C15-C16-C17 173° | 0.005 |
| 3 | F1-C2-O5-C6 -77°; C2-O5-C6-Br7 -82°; C13-C14-C15-C16 56°; C14-C15-C16-C17 176° | 0.058 |
| 4 | F1-C2-O5-C6 166°; C2-O5-C6-Br7 -82°; C13-C14-C15-C16 83°; C14-C15-C16-C17 -66° | 0.084 |
| 5 | F1-C2-O5-C6 -42°; C2-O5-C6-Br7 82°; C13-C14-C15-C16 54°; C14-C15-C16-C17 47° | 0.124 |